## Computed isomers (isolated molecules, 298.15 K)

### C11H15NO3S (±3 kJ/mol)

isomer	ΔH relative to the lowest isomer listed (kJ/mol)
CC(=O)c1cc(N(C)C)cc(S(C)(=O)=O)c1	42.8
O=C(OC1CCCSCCC1)c1cnoc1	115.5
CC(C)CNS(=O)(=O)c1cccc(C=O)c1	22.9
COCNS(=O)(=O)c1cccc(C2CC2)c1	142.1
CCOc1cccc2c1C[C@H](S(C)(=O)=O)N2	24.9
CC(C)c1cccc(S(=O)(=O)NCC=O)c1	32.0
CS(=O)(=O)c1cncc(C[C@H]2CCOC2)c1	78.8
COc1cccc(S(=O)(=O)NCC2CC2)c1	141.5
C[C@H](CS(C)(=O)=O)c1ccccc1/C=N/O	149.0
CCc1cccc(S(=O)(=O)NCC(C)=O)c1	0.0
C#C[C@]1(O)CCC[C@H]2OCSC[C@@]21C(N)=O	98.3
CO[C@@H]1C[C@H](NS(=O)(=O)c2ccccc2)C1	131.5

### C14H18Si (±1 kJ/mol)

isomer	ΔH relative to the lowest isomer listed (kJ/mol)
CC#C/C=C/c1cccc([Si](C)(C)C)c1	0.1
CC#C/C=C\c1cccc([Si](C)(C)C)c1	0.0

### C7H14OSi (±0.8 kJ/mol)

isomer	ΔH relative to the lowest isomer listed (kJ/mol)
C[Si](C)(C)/C=C/CC=O	0.0
C[Si](C)(C)/C=C\CC=O	7.0